Computed deprotonation enthalpies of O=Cc1ccnc(CO)c1 (gas phase, 298.15 K, from a machine-learned potential, ±2 kJ/mol)

ion formed: atom; deprotonation enthalpy (kJ/mol)
O=Cc1ccnc(C[O-])c1: O; 1517